**Vibrations of NC(=O)c1cnc(C=O)cn1, C6H5N3O2 (computed, gas phase, harmonic)**

Harmonic vibrations (cm^-1): 64, 76, 141, 154, 244, 279, 313, 344, 414, 471, 497, 515, 622, 629, 664, 732, 747, 812, 878, 951, 985, 1024, 1046, 1099, 1179, 1212, 1249, 1296, 1352, 1387, 1422, 1509, 1576, 1605, 1626, 1764, 1770, 2988, 3207, 3220, 3600, 3745
Zero-point energy: 3.063 eV
Entropy at 298.15 K (vibrations below 60 cm^-1 counted as 60): 402.6 J/(mol K)
Rotational constants (GHz): 3.628, 0.611, 0.523